Calculated conformers (isolated molecules, atoms numbered as in the SMILES, hydrogens last, ±0.1 kcal/mol)

**OC(O)(CF)CS**

conformer: shape | ΔE (kcal/mol)
1: H8-O1-C2-O3 80°; O1-C2-O3-H9 35°; O1-C2-C4-F5 67°; O1-C2-C6-S7 52°; C2-C6-S7-H14 63° | 0.00
2: H8-O1-C2-O3 -61°; O1-C2-O3-H9 -61°; O1-C2-C4-F5 -50°; O1-C2-C6-S7 73°; C2-C6-S7-H14 93° | 1.82
3: H8-O1-C2-O3 -42°; O1-C2-O3-H9 -73°; O1-C2-C4-F5 75°; O1-C2-C6-S7 63°; C2-C6-S7-H14 -54° | 1.90
4: H8-O1-C2-O3 151°; O1-C2-O3-H9 -29°; O1-C2-C4-F5 72°; O1-C2-C6-S7 -41°; C2-C6-S7-H14 -67° | 2.93
5: H8-O1-C2-O3 50°; O1-C2-O3-H9 71°; O1-C2-C4-F5 -74°; O1-C2-C6-S7 -53°; C2-C6-S7-H14 -152° | 3.71

**OC(O)(CF)Oc1ccccc1**

1: H13-O1-C2-O3 42°; O1-C2-O3-H14 -165°; O1-C2-C4-F5 -178°; O1-C2-O6-C7 -71°; C2-O6-C7-C8 74° | 0.00
2: H13-O1-C2-O3 47°; O1-C2-O3-H14 68°; O1-C2-C4-F5 -74°; O1-C2-O6-C7 45°; C2-O6-C7-C8 -119° | 0.14
3: H13-O1-C2-O3 -174°; O1-C2-O3-H14 -59°; O1-C2-C4-F5 52°; O1-C2-O6-C7 74°; C2-O6-C7-C8 -36° | 0.57
4: H13-O1-C2-O3 54°; O1-C2-O3-H14 73°; O1-C2-C4-F5 -75°; O1-C2-O6-C7 -178°; C2-O6-C7-C8 110° | 1.11

**OC(O)(CF)c1cccs1**

1: H11-O1-C2-O3 56°; O1-C2-O3-H12 70°; O1-C2-C4-F5 -70°; O1-C2-C6-C7 -31° | 0.00
2: H11-O1-C2-O3 -69°; O1-C2-O3-H12 -57°; O1-C2-C4-F5 -51°; O1-C2-C6-C7 -26° | 0.35
3: H11-O1-C2-O3 -75°; O1-C2-O3-H12 77°; O1-C2-C4-F5 -63°; O1-C2-C6-C7 -31° | 1.77
4: H11-O1-C2-O3 76°; O1-C2-O3-H12 49°; O1-C2-C4-F5 64°; O1-C2-C6-C7 -41° | 2.23
5: H11-O1-C2-O3 75°; O1-C2-O3-H12 47°; O1-C2-C4-F5 64°; O1-C2-C6-C7 140° | 2.72

**OC(O)(C[SiH3])CCl**

1: H8-O1-C2-O3 -64°; O1-C2-O3-H9 -56°; O1-C2-C4-Si5 50°; O1-C2-C6-Cl7 -55° | 0.00
2: H8-O1-C2-O3 70°; O1-C2-O3-H9 -73°; O1-C2-C4-Si5 42°; O1-C2-C6-Cl7 61° | 0.65
3: H8-O1-C2-O3 -65°; O1-C2-O3-H9 -54°; O1-C2-C4-Si5 -43°; O1-C2-C6-Cl7 -52° | 0.75
4: H8-O1-C2-O3 71°; O1-C2-O3-H9 45°; O1-C2-C4-Si5 68°; O1-C2-C6-Cl7 66° | 1.53
5: H8-O1-C2-O3 75°; O1-C2-O3-H9 46°; O1-C2-C4-Si5 172°; O1-C2-C6-Cl7 68° | 1.97